Electron affinities of radicals, calculated (gas phase, 298.15 K, machine-learned potential, ±0.5 kcal/mol)

radical: anion, electron affinity (kcal/mol)
- CN(C)C1=N[N]CC1: CN(C)C1=N[N-]CC1, 15.3
- [NH]CCC(=O)OCF: [NH-]CCC(=O)OCF, 27.7
- NC[CH]C(=O)OCF: NC[CH-]C(=O)OCF, 50.2
- [O]c1cscc1F: [O-]c1cscc1F, 52.5
- C=CCCC(O)C[O]: C=CCCC(O)C[O-], 57.4
- C=CCCC([O])CO: C=CCCC([O-])CO, 60.0
- [C]#CC1COC(SC)C1: [C-]#CC1COC(SC)C1, 73.1